Calculated enthalpies of homolysis (gas phase, 298.15 K, from a machine-learned potential, ±2 kJ/mol)

CN(C)C1CC(=O)N(O)C1:

bond: radicals formed | enthalpy of homolysis (kJ/mol)
C-H: CN(C)C1[CH]C(=O)N(O)C1 + hydrogen atom, [H] | 403.3
C-H: [CH2]N(C)C1CC(=O)N(O)C1 + hydrogen atom, [H] | 391.9
C-H: CN(C)C1[CH]N(O)C(=O)C1 + hydrogen atom, [H] | 391.2
C-H: CN(C)[C]1CC(=O)N(O)C1 + hydrogen atom, [H] | 384.1
O-H: CN(C)C1CC(=O)N([O])C1 + hydrogen atom, [H] | 333.4
C-N: methyl radical, [CH3] + C[N]C1CC(=O)N(O)C1 | 331.0
C-N: C[N]C + O=C1C[CH]CN1O | 330.7
N-O: CN(C)C1C[N]C(=O)C1 + hydroxyl radical, [OH] | 290.8

CN(C)C1CC(=O)N(S(C)(=O)=O)C1:

C-H: [CH2]S(=O)(=O)N1CC(N(C)C)CC1=O + hydrogen atom, [H] | 438.1
C-H: CN(C)C1[CH]C(=O)N(S(C)(=O)=O)C1 + hydrogen atom, [H] | 404.5
C-H: CN(C)C1[CH]N(S(C)(=O)=O)C(=O)C1 + hydrogen atom, [H] | 401.3
C-H: [CH2]N(C)C1CC(=O)N(S(C)(=O)=O)C1 + hydrogen atom, [H] | 389.5
C-H: CN(C)[C]1CC(=O)N(S(C)(=O)=O)C1 + hydrogen atom, [H] | 381.1
C-N: methyl radical, [CH3] + C[N]C1CC(=O)N(S(C)(=O)=O)C1 | 332.4
C-N: C[N]C + CS(=O)(=O)N1C[CH]CC1=O | 330.1
C-S: CN(C)C1CC(=O)N([S](=O)=O)C1 + methyl radical, [CH3] | 327.9
N-S: CN(C)C1C[N]C(=O)C1 + C[S](=O)=O | 323.6